Enthalpies of isomers (calculated, gas phase, 298.15 K)

C12H13NO (±1 kJ/mol)

| isomer | ΔH relative to the lowest isomer listed (kJ/mol) |
| --- | --- |
| N[C@H]1C=C[C@H](Oc2ccccc2)C=C1 | 0.9 |
| N[C@H]1C=C[C@@H](Oc2ccccc2)C=C1 | 0.0 |

C9H13N11O2 (±4 kJ/mol)

| isomer | ΔH relative to the lowest isomer listed (kJ/mol) |
| --- | --- |
| Nc1cnn(/C=N/[C@@]2(Oc3nnn(/C=N\O)n3)CCNC2)n1 | 277.6 |
| CNc1n[nH]nc1/N=C(\C(C)=O)c1nnc(NN)n1C(N)=O | 0.0 |

C12H14O (±1 kJ/mol)

| isomer | ΔH relative to the lowest isomer listed (kJ/mol) |
| --- | --- |
| CCc1cccc(/C=C\CC=O)c1 | 4.8 |
| CCc1cccc(/C=C/CC=O)c1 | 0.0 |

C14H22N4O3S (±1.3 kJ/mol)

| isomer | ΔH relative to the lowest isomer listed (kJ/mol) |
| --- | --- |
| CN[C@@H]1CC[C@@H]2[C@H](C1)[C@@H]2NC(=O)n1c(S(C)(=O)=O)cnc1C | 10.6 |
| CN[C@@H]1CC[C@@H]2[C@H](C1)[C@H]2NC(=O)n1c(S(C)(=O)=O)cnc1C | 0.0 |